Computed bond strengths (gas phase, 298.15 K, ±1.8 kJ/mol)

CC(Cl)CCCN:

bond: radicals formed | bond dissociation enthalpy (kJ/mol)
- C-H: [CH2]C(Cl)CCCN + hydrogen atom, [H] | 425.4
- N-H: CC(Cl)CCC[NH] + hydrogen atom, [H] | 416.0
- C-H: CC(Cl)C[CH]CN + hydrogen atom, [H] | 415.2
- C-H: CC(Cl)[CH]CCN + hydrogen atom, [H] | 412.6
- C-H: C[C](Cl)CCCN + hydrogen atom, [H] | 402.9
- C-H: CC(Cl)CC[CH]N + hydrogen atom, [H] | 382.1
- C-C: [CH2]C(C)Cl + [CH2]CN | 376.1
- C-C: methyl radical, [CH3] + NCCC[CH]Cl | 373.1
- C-C: C[CH]Cl + [CH2]CCN | 370.7
- C-Cl: C[CH]CCCN + chlorine atom, [Cl] | 361.0
- C-N: [CH2]CCC(C)Cl + amino radical, [NH2] | 358.9
- C-C: [CH2]CC(C)Cl + [CH2]N | 345.7

CCC(Cl)C(C)C:

- C-H: [CH2]C(C)C(Cl)CC + hydrogen atom, [H] | 426.3
- C-H: [CH2]CC(Cl)C(C)C + hydrogen atom, [H] | 426.2
- C-H: C[CH]C(Cl)C(C)C + hydrogen atom, [H] | 409.4
- C-H: CC[C](Cl)C(C)C + hydrogen atom, [H] | 403.4
- C-H: CCC(Cl)[C](C)C + hydrogen atom, [H] | 397.1
- C-C: methyl radical, [CH3] + [CH2]C(Cl)C(C)C | 375.6
- C-C: ethyl radical, [CH2]C + CC(C)[CH]Cl | 366.1
- C-C: C[CH]C(Cl)CC + methyl radical, [CH3] | 362.7
- C-C: CC[CH]Cl + isopropyl radical, C[CH]C | 361.8
- C-Cl: CC[CH]C(C)C + chlorine atom, [Cl] | 360.1

CCC(Cl)C(F)(F)F:

- C-F: CCC(Cl)[C](F)F + fluorine atom, [F] | 523.7
- C-H: [CH2]CC(Cl)C(F)(F)F + hydrogen atom, [H] | 427.3
- C-H: C[CH]C(Cl)C(F)(F)F + hydrogen atom, [H] | 412.8
- C-H: CC[C](Cl)C(F)(F)F + hydrogen atom, [H] | 408.8
- C-C: CC[CH]Cl + F[C](F)F | 396.6
- C-C: methyl radical, [CH3] + [CH2]C(Cl)C(F)(F)F | 380.0
- C-C: ethyl radical, [CH2]C + FC(F)(F)[CH]Cl | 376.4
- C-Cl: CC[CH]C(F)(F)F + chlorine atom, [Cl] | 344.7

CCC(Cl)C(F)F:

- C-F: CCC(Cl)[CH]F + fluorine atom, [F] | 497.8
- C-H: [CH2]CC(Cl)C(F)F + hydrogen atom, [H] | 426.8
- C-H: CCC(Cl)[C](F)F + hydrogen atom, [H] | 421.9
- C-H: C[CH]C(Cl)C(F)F + hydrogen atom, [H] | 412.0
- C-H: CC[C](Cl)C(F)F + hydrogen atom, [H] | 406.3
- C-C: CC[CH]Cl + F[CH]F | 382.4
- C-C: methyl radical, [CH3] + [CH2]C(Cl)C(F)F | 378.7
- C-C: ethyl radical, [CH2]C + FC(F)[CH]Cl | 375.1
- C-Cl: CC[CH]C(F)F + chlorine atom, [Cl] | 351.7

CCC(Cl)C(N)=O:

- N-H: CCC(Cl)C([NH])=O + hydrogen atom, [H] | 479.0
- C-H: [CH2]CC(Cl)C(N)=O + hydrogen atom, [H] | 427.7
- C-N: CCC(Cl)[C]=O + amino radical, [NH2] | 421.5
- C-H: C[CH]C(Cl)C(N)=O + hydrogen atom, [H] | 414.3
- C-C: methyl radical, [CH3] + [CH2]C(Cl)C(N)=O | 381.9
- C-H: CC[C](Cl)C(N)=O + hydrogen atom, [H] | 379.0
- C-C: CC[CH]Cl + N[C]=O | 354.9
- C-C: ethyl radical, [CH2]C + NC(=O)[CH]Cl | 349.8
- C-Cl: CC[CH]C(N)=O + chlorine atom, [Cl] | 332.0

CCC(Cl)C1CCC1:

- C-H: [CH2]CC(Cl)C1CCC1 + hydrogen atom, [H] | 425.7
- C-H: CCC(Cl)C1[CH]CC1 + hydrogen atom, [H] | 419.9
- C-H: CCC(Cl)C1C[CH]C1 + hydrogen atom, [H] | 418.9
- C-H: C[CH]C(Cl)C1CCC1 + hydrogen atom, [H] | 409.3
- C-H: CCC(Cl)[C]1CCC1 + hydrogen atom, [H] | 407.1
- C-H: CC[C](Cl)C1CCC1 + hydrogen atom, [H] | 402.2
- C-C: CC[CH]Cl + [CH]1CCC1 | 377.9
- C-C: methyl radical, [CH3] + [CH2]C(Cl)C1CCC1 | 375.8
- C-C: ethyl radical, [CH2]C + Cl[CH]C1CCC1 | 365.5
- C-Cl: CC[CH]C1CCC1 + chlorine atom, [Cl] | 360.5

CCC(Cl)CC(C)=O:

- C-H: [CH2]CC(Cl)CC(C)=O + hydrogen atom, [H] | 425.6
- C-H: C[CH]C(Cl)CC(C)=O + hydrogen atom, [H] | 410.7
- C-H: CC[C](Cl)CC(C)=O + hydrogen atom, [H] | 404.6
- C-H: [CH2]C(=O)CC(Cl)CC + hydrogen atom, [H] | 403.4
- C-H: CCC(Cl)[CH]C(C)=O + hydrogen atom, [H] | 390.0
- C-C: methyl radical, [CH3] + [CH2]C(Cl)CC(C)=O | 377.6
- C-C: ethyl radical, [CH2]C + CC(=O)C[CH]Cl | 371.3
- C-Cl: CC[CH]CC(C)=O + chlorine atom, [Cl] | 359.3
- C-C: CCC(Cl)C[C]=O + methyl radical, [CH3] | 356.1
- C-C: [CH2]C(Cl)CC + acetyl radical, C[C]=O | 348.1
- C-C: CC[CH]Cl + [CH2]C(C)=O | 346.3

CCC(Cl)CCO:

- O-H: CCC(Cl)CC[O] + hydrogen atom, [H] | 439.6
- C-H: [CH2]CC(Cl)CCO + hydrogen atom, [H] | 427.8
- C-H: CCC(Cl)[CH]CO + hydrogen atom, [H] | 417.0
- C-H: C[CH]C(Cl)CCO + hydrogen atom, [H] | 412.4
- C-H: CC[C](Cl)CCO + hydrogen atom, [H] | 404.9
- C-H: CCC(Cl)C[CH]O + hydrogen atom, [H] | 398.3
- C-O: [CH2]CC(Cl)CC + hydroxyl radical, [OH] | 397.2
- C-C: methyl radical, [CH3] + [CH2]C(Cl)CCO | 375.6
- C-C: CC[CH]Cl + [CH2]CO | 373.9
- C-C: ethyl radical, [CH2]C + OCC[CH]Cl | 371.1
- C-C: [CH2]C(Cl)CC + [CH2]O | 364.3
- C-Cl: CC[CH]CCO + chlorine atom, [Cl] | 361.7